Conformers, calculated (gas phase, atoms numbered as in the SMILES, hydrogens last, machine-learned potential, ±0.1 kcal/mol)

CC(=O)COC(=O)CC=[N+]=[N-]:

| conformer | shape | energy above the lowest (kcal/mol) |
| --- | --- | --- |
| 1 | C1-C2-C4-O5 -173°; C2-C4-O5-C6 71°; C4-O5-C6-O7 8°; O5-C6-C8-C9 -175°; C6-C8-C9-N10 99° | 0.00 |
| 2 | C1-C2-C4-O5 -173°; C2-C4-O5-C6 71°; C4-O5-C6-O7 10°; O5-C6-C8-C9 77°; C6-C8-C9-N10 -80° | 0.07 |
| 3 | C1-C2-C4-O5 -174°; C2-C4-O5-C6 71°; C4-O5-C6-O7 8°; O5-C6-C8-C9 -165°; C6-C8-C9-N10 -83° | 0.15 |
| 4 | C1-C2-C4-O5 4°; C2-C4-O5-C6 79°; C4-O5-C6-O7 -3°; O5-C6-C8-C9 176°; C6-C8-C9-N10 -100° | 0.93 |

CC(C)(C)c1ccc(C#N)[nH]1:

| conformer | shape | energy above the lowest (kcal/mol) |
| --- | --- | --- |
| 1 | C1-C2-C5-C6 0° | 0.00 |
| 2 | C1-C2-C5-C6 180° | 0.55 |

CCCNC(=O)[C@@H](N)CC(=O)O:

| conformer | shape | energy above the lowest (kcal/mol) |
| --- | --- | --- |
| 1 | C1-C2-C3-N4 60°; C2-C3-N4-C5 77°; C3-N4-C5-O6 6°; N4-C5-C7-N8 20°; C5-C7-N8-H22 -162°; hydrogen bond N4-H···N8 2.16 Å; hydrogen bond N8-H···O11 2.26 Å | 0.00 |
| 2 | C1-C2-C3-N4 63°; C2-C3-N4-C5 84°; C3-N4-C5-O6 0°; N4-C5-C7-N8 20°; C5-C7-N8-H22 -164° | 0.85 |
| 3 | C1-C2-C3-N4 -179°; C2-C3-N4-C5 86°; C3-N4-C5-O6 -2°; N4-C5-C7-N8 157°; C5-C7-N8-H22 40°; hydrogen bond N4-H···O11 2.14 Å | 2.04 |
| 4 | C1-C2-C3-N4 -63°; C2-C3-N4-C5 106°; C3-N4-C5-O6 -3°; N4-C5-C7-N8 156°; C5-C7-N8-H22 -74°; hydrogen bond N4-H···O11 2.14 Å | 2.08 |
| 5 | C1-C2-C3-N4 -179°; C2-C3-N4-C5 86°; C3-N4-C5-O6 5°; N4-C5-C7-N8 25°; C5-C7-N8-H22 79° | 2.77 |

C=C(/C=C/CF)[N+](=O)[O-]:

| conformer | shape | energy above the lowest (kcal/mol) |
| --- | --- | --- |
| 1 | C1-C2-C3-C4 178°; C3-C4-C5-F6 1°; C1-C2-N7-O8 -32° | 0.00 |
| 2 | C1-C2-C3-C4 36°; C3-C4-C5-F6 123°; C1-C2-N7-O8 179° | 0.30 |
| 3 | C1-C2-C3-C4 -177°; C3-C4-C5-F6 125°; C1-C2-N7-O8 33° | 1.22 |

CP(C)C/N=C/c1ccco1:

| conformer | shape | energy above the lowest (kcal/mol) |
| --- | --- | --- |
| 1 | C1-P2-C4-N5 51°; P2-C4-N5-C6 110°; N5-C6-C7-C8 1° | 0.00 |
| 2 | C1-P2-C4-N5 69°; P2-C4-N5-C6 108°; N5-C6-C7-C8 1° | 1.30 |
| 3 | C1-P2-C4-N5 169°; P2-C4-N5-C6 108°; N5-C6-C7-C8 -179° | 1.91 |
| 4 | C1-P2-C4-N5 51°; P2-C4-N5-C6 180°; N5-C6-C7-C8 -180° | 3.50 |

CP(C)C/N=C\c1ccco1:

| conformer | shape | energy above the lowest (kcal/mol) |
| --- | --- | --- |
| 1 | C1-P2-C4-N5 52°; P2-C4-N5-C6 -100°; N5-C6-C7-C8 -179° | 0.00 |
| 2 | C1-P2-C4-N5 56°; P2-C4-N5-C6 102°; N5-C6-C7-C8 -14° | 0.34 |
| 3 | C1-P2-C4-N5 168°; P2-C4-N5-C6 92°; N5-C6-C7-C8 -22° | 0.71 |
| 4 | C1-P2-C4-N5 51°; P2-C4-N5-C6 180°; N5-C6-C7-C8 0° | 0.86 |